Calculated tautomers (isolated molecules, 298.15 K, ±0.4 kcal/mol)

tautomer A: tautomer B; ΔH (A to B) (kcal/mol); ΔG (A to B) (kcal/mol); B at equilibrium (%)
COc1ccc(C(=O)C(O)CO)cc1: COc1ccc(C(O)C(O)C=O)cc1; 6.0; 6.1; <1
COc1ccc(C(O)C(O)=CO)cc1: COc1ccc(C(O)C(O)C=O)cc1; -7.1; -6.4; >99
COc1ccc(C(O)C(=O)CO)cc1: COc1ccc(C(O)C(O)C=O)cc1; 2.4; 2.9; <1
COc1ccc(C(O)=C(O)CO)cc1: COc1ccc(C(O)C(O)C=O)cc1; -5.0; -4.8; >99
CP(C)C(=O)C(O)CO: CP(C)C(O)C(O)C=O; 2.7; 3.2; <1
CP(C)C(O)C(=O)CO: CP(C)C(O)C(O)C=O; 4.9; 5.3; <1
CP(C)C(O)C(O)=CO: CP(C)C(O)C(O)C=O; -6.0; -6.1; >99
CP(C)C(O)=C(O)CO: CP(C)C(O)C(O)C=O; -3.1; -2.8; >99
CS(=O)(=O)C(O)C(=O)CO: CS(=O)(=O)C(O)C(O)C=O; 2.7; 2.3; 2
CS(=O)(=O)C(O)C(O)=CO: CS(=O)(=O)C(O)C(O)C=O; -4.0; -4.2; >99
CS(=O)(=O)C(O)=C(O)CO: CS(=O)(=O)C(O)C(O)C=O; -7.4; -7.4; >99
CS(=O)(=O)C(=O)C(O)CO: CS(=O)(=O)C(O)C(O)C=O; -4.3; -3.9; >99
CSC(O)=C(O)CO: CSC(O)C(O)C=O; -5.7; -5.3; >99
CSC(O)C(=O)CO: CSC(O)C(O)C=O; 3.3; 3.1; <1
CSC(=O)C(O)CO: CSC(O)C(O)C=O; 10.9; 10.8; <1
CSC(O)C(O)=CO: CSC(O)C(O)C=O; -4.9; -4.9; >99
C[Si](C)(C)C(O)=C(O)CO: C[Si](C)(C)C(O)C(O)C=O; -6.4; -6.0; >99
C[Si](C)(C)C(O)C(=O)CO: C[Si](C)(C)C(O)C(O)C=O; 5.3; 5.2; <1
C[Si](C)(C)C(=O)C(O)CO: C[Si](C)(C)C(O)C(O)C=O; 1.4; 1.4; 8
C[Si](C)(C)C(O)C(O)=CO: C[Si](C)(C)C(O)C(O)C=O; -5.4; -5.3; >99
N#Cc1ccc(C(O)=C(O)CO)cc1: N#Cc1ccc(C(O)C(O)C=O)cc1; -4.6; -4.5; >99
N#Cc1ccc(C(=O)C(O)CO)cc1: N#Cc1ccc(C(O)C(O)C=O)cc1; 2.9; 3.1; <1
N#Cc1ccc(C(O)C(O)=CO)cc1: N#Cc1ccc(C(O)C(O)C=O)cc1; -7.5; -6.4; >99
N#Cc1ccc(C(O)C(=O)CO)cc1: N#Cc1ccc(C(O)C(O)C=O)cc1; 1.7; 2.3; 2
NC(O)C(=O)C(O)C=O: NC(=O)C(O)C(O)C=O; -19.5; -18.7; >99
NC(=O)C(O)C(=O)CO: NC(=O)C(O)C(O)C=O; 3.4; 3.2; <1
NC(=O)C(O)=C(O)CO: NC(=O)C(O)C(O)C=O; -1.9; -1.9; 96
N=C(O)C(=O)C(O)CO: NC(=O)C(O)C(O)C=O; -14.8; -15.1; >99
NCC(=O)C(O)CO: NCC(O)C(O)C=O; 2.1; 2.7; 1
N=CC(O)C(O)CO: NCC(O)C(O)C=O; -5.1; -5.2; >99
NCC(O)C(O)=CO: NCC(O)C(O)C=O; -7.3; -7.5; >99
NCC(O)=C(O)CO: NCC(O)C(O)C=O; -6.7; -6.3; >99
O=C(CO)C(O)B(O)O: O=CC(O)C(O)B(O)O; 4.3; 4.5; <1
O=C(B(O)O)C(O)CO: O=CC(O)C(O)B(O)O; -0.8; -0.7; 77
OCC(O)=C(O)B(O)O: O=CC(O)C(O)B(O)O; -0.2; -0.5; 72
OC=C(O)C(O)B(O)O: O=CC(O)C(O)B(O)O; -7.8; -7.4; >99
O=C(CO)C(O)C(F)(F)F: O=CC(O)C(O)C(F)(F)F; 1.2; 1.6; 6
O=C(C(O)CO)C(F)(F)F: O=CC(O)C(O)C(F)(F)F; -4.7; -4.5; >99
OC=C(O)C(O)C(F)(F)F: O=CC(O)C(O)C(F)(F)F; -6.7; -6.1; >99
OCC(O)=C(O)C(F)(F)F: O=CC(O)C(O)C(F)(F)F; -9.1; -8.9; >99
OCC(O)C(O)=C1CCC1: O=CC(O)C(O)C1CCC1; -9.9; -10.0; >99
OC=C(O)C(O)C1CCC1: O=CC(O)C(O)C1CCC1; -7.1; -7.4; >99
OCC(O)=C(O)C1CCC1: O=CC(O)C(O)C1CCC1; -6.0; -6.0; >99
O=C(C(O)CO)C1CCC1: O=CC(O)C(O)C1CCC1; 4.1; 3.6; <1
O=CC(=O)C(O)CO: O=CC(O)C(O)C=O; -3.9; -3.3; >99
O=CC(O)C(=O)CO: O=CC(O)C(O)C=O; 1.8; 2.0; 3
OC=C(O)C(O)=CO: O=CC(O)C(O)C=O; -11.1; -11.4; >99
O=CC(O)C(O)=CO: O=CC(O)C(O)C=O; -5.0; -4.9; >99